Distorted molecules, calculated positions (Å), relaxed positions (Å), forces (eV/Å, ±0.009) and work on the way back, half of force times distance (eV). Atoms in the order of the SMILES, hydrogens last

C=C[C@@H](CCO)N/C=C/[C@H]1CO1

atom x y z x0 y0 z0 Fx Fy Fz work
C1 -1.063 -0.768 1.736 -1.056 -0.870 1.729 8.303 -26.399 4.240 1.361
C2 -0.361 -1.608 0.785 -0.370 -1.532 0.802 -3.267 5.298 2.599 0.238
C3 -0.114 -1.040 -0.580 -0.047 -1.009 -0.578 4.378 3.503 1.354 0.202
C4 -0.638 -1.757 -1.643 -0.661 -1.911 -1.656 -3.745 -6.177 -4.384 0.547
C5 -2.249 -2.005 -1.616 -2.171 -2.018 -1.625 2.197 1.172 -0.036 0.078
O6 -2.743 -0.623 -1.934 -2.730 -0.755 -1.996 -5.794 -4.287 0.127 0.241
N7 -0.414 0.443 -0.801 -0.421 0.362 -0.802 -4.847 -13.474 -3.235 0.564
C8 0.229 1.272 -0.287 0.285 1.419 -0.301 6.807 14.990 4.044 1.264
C9 1.351 1.406 0.450 1.379 1.372 0.480 0.150 -4.653 0.513 0.089
C10 2.058 2.527 0.901 2.066 2.602 0.888 -2.557 6.434 -0.718 0.236
C11 3.007 2.650 2.025 2.961 2.650 2.043 -1.946 2.257 5.204 0.092
O12 3.433 2.665 0.754 3.501 2.645 0.721 2.769 -0.866 -2.116 0.138
H13 -1.292 0.005 1.625 -1.418 0.132 1.540 -6.217 20.603 -3.050 1.830
H14 -1.223 -1.376 2.918 -1.252 -1.306 2.697 0.395 2.335 -3.827 0.499
H15 0.004 -2.559 1.037 0.005 -2.527 1.018 0.296 -1.078 0.231 -0.019
H16 1.054 -1.108 -0.785 1.041 -1.071 -0.700 -1.867 0.375 0.746 0.051
H17 -0.332 -2.847 -1.478 -0.256 -2.917 -1.528 0.180 1.168 -0.474 -0.022
H18 -0.318 -1.487 -2.703 -0.348 -1.552 -2.638 -0.393 -0.027 1.571 0.058
H19 -2.499 -2.254 -0.540 -2.507 -2.299 -0.624 -0.035 0.133 -1.320 0.053
H20 -2.608 -2.853 -2.353 -2.494 -2.787 -2.330 0.724 1.951 1.290 0.120
H21 -3.856 -0.983 -1.943 -3.683 -0.811 -1.922 4.572 2.622 -0.117 0.620
H22 -1.263 0.599 -1.210 -1.310 0.526 -1.239 -2.311 0.462 -1.188 0.055
H23 -0.140 2.320 -0.675 -0.105 2.384 -0.604 0.610 -1.334 1.036 0.005
H24 1.795 0.452 0.805 1.789 0.433 0.829 -0.192 0.424 -0.107 -0.005
H25 1.490 3.632 0.523 1.579 3.527 0.598 1.418 -3.064 1.268 0.272
H26 3.113 3.706 2.747 3.092 3.576 2.590 -0.345 -2.736 -2.408 0.370
H27 3.045 1.787 2.746 3.131 1.740 2.608 0.721 0.368 -1.243 0.108

Sum of the work: 9.043 eV. Energy above the relaxed shape: 8.579 eV

C=C/C=C\OCC(=C)SC

atom x y z x0 y0 z0 Fx Fy Fz work
C1 -3.404 0.991 -2.396 -3.439 1.043 -2.396 -0.256 0.691 -0.602 0.022
C2 -2.322 1.167 -1.642 -2.350 1.152 -1.624 1.709 0.086 0.813 -0.017
C3 -2.327 0.815 -0.217 -2.329 0.816 -0.214 0.423 0.466 -0.310 -0.001
C4 -1.292 0.985 0.606 -1.252 0.933 0.572 2.219 0.270 -2.064 0.072
O5 -0.037 1.441 0.105 -0.076 1.435 0.109 -2.187 -0.201 -0.112 0.043
C6 1.096 1.184 0.915 1.055 1.235 0.946 -2.292 1.303 0.372 0.086
C7 1.642 -0.118 0.706 1.698 -0.112 0.734 3.415 -2.759 -1.863 0.061
C8 2.682 -0.359 -0.173 2.724 -0.257 -0.111 -2.376 5.450 1.123 0.263
S9 0.984 -1.363 1.677 0.946 -1.387 1.668 -0.998 -0.802 0.771 0.025
C10 1.842 -2.841 1.126 1.851 -2.836 1.125 0.209 1.274 -1.678 0.005
H11 -4.349 0.665 -1.981 -4.380 0.693 -1.993 0.113 -0.152 0.098 -0.004
H12 -3.426 1.339 -3.418 -3.411 1.303 -3.444 0.061 -0.232 -0.117 0.006
H13 -1.310 1.555 -2.002 -1.422 1.508 -2.053 -1.776 -0.532 0.203 0.107
H14 -3.203 0.420 0.249 -3.236 0.448 0.247 -0.588 -0.128 0.010 0.008
H15 -1.260 0.640 1.594 -1.271 0.660 1.621 -0.095 -0.205 1.351 0.017
H16 0.776 1.353 1.917 0.766 1.368 1.992 -0.109 -0.278 1.230 0.045
H17 1.726 1.996 0.731 1.764 2.014 0.677 1.496 0.862 -0.681 0.055
H18 3.061 0.597 -0.634 3.108 0.609 -0.633 -0.294 -1.281 0.207 -0.014
H19 3.235 -1.186 -0.304 3.194 -1.207 -0.313 1.352 -2.895 -0.392 0.004
H20 1.730 -3.001 0.026 1.717 -2.994 0.057 0.047 0.159 0.916 0.014
H21 1.485 -3.663 1.659 1.431 -3.678 1.670 -0.962 -1.205 0.806 0.039
H22 2.869 -2.743 1.393 2.908 -2.744 1.364 0.891 0.109 -0.083 0.019

Sum of the work: 0.855 eV. Energy above the relaxed shape: 0.865 eV